Isomers, calculated (gas phase, 298.15 K)

C5H9NO4S (±0.2 kcal/mol)

| isomer | enthalpy above the lowest of these (kcal/mol) |
| --- | --- |
| CS(=O)(=O)C[C@@H](O)[C@@H](O)C#N | 0.0 |
| CS(=O)(=O)C[C@@H](O)[C@H](O)C#N | 0.9 |

C9H13BO2 (±0.5 kcal/mol)

| isomer | enthalpy above the lowest of these (kcal/mol) |
| --- | --- |
| Cc1ccc(CCB(O)O)cc1 | 0.0 |
| C=C(C)[C@H]1C=C[C@@H](B(O)O)C=C1 | 34.9 |
| C=C(C)/C=C/C=C/C=C/B(O)O | 41.2 |
| CC#C[C@@H]1CCC=C[C@H]1B(O)O | 47.0 |
| CC#C[C@@H]1C=CCC[C@H]1B(O)O | 48.4 |
| C=CC/C=C/C=C/C=C/B(O)O | 49.2 |
| C#CC[C@@H]1CCC=C[C@@H]1B(O)O | 52.1 |
| COBCc1ccc(OC)cc1 | 71.6 |
| COCCBOc1ccccc1 | 72.1 |
| C#C[C@@H](C=C)C[C@H](C=C)B(O)O | 73.8 |
| COCBc1ccc(OC)cc1 | 109.9 |
| COCBCOc1ccccc1 | 116.3 |

C14H18O3S (±0.8 kcal/mol)

| isomer | enthalpy above the lowest of these (kcal/mol) |
| --- | --- |
| CS(=O)(=O)[C@@H]1C[C@@H](Cc2ccccc2)CCC1=O | 0.0 |
| COc1ccc(C(=O)O[C@]23CCC[C@H]2CCC3)s1 | 4.5 |

C13H22F2N2O3Si (±0.3 kcal/mol)

| isomer | enthalpy above the lowest of these (kcal/mol) |
| --- | --- |
| C[Si](C)(C)[C@@]12C[C@@H]1[C@H](C(=O)O)[C@@H](C(F)F)N(C(=O)CN)C2 | 0.0 |
| C[Si](C)(C)[C@@]12C[C@@H]1[C@@H](C(=O)O)[C@H](C(F)F)N(C(=O)CN)C2 | 0.3 |
| C[Si](C)(C)[C@@]12C[C@@H]1[C@H](C(=O)O)[C@H](C(F)F)N(C(=O)CN)C2 | 5.5 |
| C[Si](C)(C)[C@@]12C[C@H]1[C@@H](C(=O)O)[C@@H](C(F)F)N(C(=O)CN)C2 | 43.0 |

C12H12N4O (±0.3 kcal/mol)

| isomer | enthalpy above the lowest of these (kcal/mol) |
| --- | --- |
| NNc1cccc(/C=N/c2ccnc(O)c2)c1 | 0.0 |
| NNc1cccc(/C=N\c2ccnc(O)c2)c1 | 4.5 |

C15H13N7O2 (±1 kcal/mol)

| isomer | enthalpy above the lowest of these (kcal/mol) |
| --- | --- |
| O=C(Nc1ccnc(Nc2nnno2)c1)N[C@@H]1Cc2ccccc21 | 0.0 |
| O/N=C/c1cc(/N=C/c2ccncn2)cc([C@@H](O)c2cn[nH]n2)c1 | 24.2 |

C13H20N2O3S (±0.3 kcal/mol)

| isomer | enthalpy above the lowest of these (kcal/mol) |
| --- | --- |
| CC(=O)N[C@@]1(C(C)=O)C[C@@H](C)C[C@@]2(/C=N/O)SC[C@H]21 | 0.0 |
| CC(=O)N[C@@]1(C(C)=O)C[C@@H](C)C[C@@]2(/C=N/O)SC[C@@H]21 | 9.7 |
| CC(=O)N[C@@]1(C(C)=O)C[C@H](C)C[C@@]2(/C=N/O)SC[C@@H]21 | 11.2 |
| CC(=O)N[C@@]1(C(C)=O)C[C@@H](C)C[C@]2(/C=N\O)SC[C@H]21 | 12.6 |

C3H4N4O3 (±0.2 kcal/mol)

| isomer | enthalpy above the lowest of these (kcal/mol) |
| --- | --- |
| O/N=C/COc1nnno1 | 0.0 |
| O/N=C\COc1nnno1 | 0.1 |